Deprotonation enthalpies of CC=Cc1cccc(S(C)(=O)=O)c1 (computed, gas phase, 298.15 K, machine-learned potential, ±2 kJ/mol)

ion formed,atom,deprotonation enthalpy (kJ/mol)
[CH2-]S(=O)(=O)c1cccc(C=CC)c1,C,1520